Computed geometry (isolated molecules, Å, at the energy minimum):

16
C3H8BNO3
H 1.31 1.37 -2.89
H -1.50 -1.22 -0.19
C 1.08 -0.10 0.78
O -1.09 0.62 0.65
H 1.90 -0.38 0.13
B 0.20 1.12 -1.32
O 1.39 1.05 -1.99
C -1.21 -0.80 0.77
H -1.68 1.53 -1.34
H 1.48 0.40 1.66
H 0.45 -2.20 0.67
N 0.19 0.79 0.06
O -0.94 1.54 -1.96
C 0.18 -1.28 1.19
H -1.99 -0.99 1.51
H 0.23 -1.46 2.26
SMILES: OB(O)N1CCCO1